**Calculated isomers (isolated molecules, 298.15 K, ±0.2 kcal/mol)**

**C9H16O2**

isomer: relative enthalpy (kcal/mol)
CC(C)[C@H]1OCCC[C@H]1C=O: 0.4
CC(C)[C@H]1OCCC[C@@H]1C=O: 0.0

**C8H14O2S**

CS[C@H]1CCCC[C@@H]1C(=O)O: 0.0
CS[C@H]1CCCC[C@H]1C(=O)O: 0.7